**Computed bond dissociation enthalpy by substituent (isolated molecules, 298.15 K, ±0.02 eV)**

substituent: molecule; product; bond dissociation enthalpy (eV)
diazomethyl: CS(=O)(=O)CNC(=O)CC=[N+]=[N-]; CS(=O)(=O)CN[C]=O + [CH2]C=[N+]=[N-]; 3.034
vinyl: C=CCC(=O)NCS(C)(=O)=O; [CH2]C=C + CS(=O)(=O)CN[C]=O; 3.257
ethynyl: C#CCC(=O)NCS(C)(=O)=O; C#C[CH2] + CS(=O)(=O)CN[C]=O; 3.418
phenyl: CS(=O)(=O)CNC(=O)Cc1ccccc1; CS(=O)(=O)CN[C]=O + [CH2]c1ccccc1; 3.421
cyano: CS(=O)(=O)CNC(=O)CC#N; CS(=O)(=O)CN[C]=O + [CH2]C#N; 3.484
formyl: CS(=O)(=O)CNC(=O)CC=O; CS(=O)(=O)CN[C]=O + [CH2]C=O; 3.566
methylthio: CSCC(=O)NCS(C)(=O)=O; [CH2]SC + CS(=O)(=O)CN[C]=O; 3.597
mercapto: CS(=O)(=O)CNC(=O)CS; CS(=O)(=O)CN[C]=O + [CH2]S; 3.625
nitroamino: CS(=O)(=O)CNC(=O)CN[N+](=O)[O-]; CS(=O)(=O)CN[C]=O + [CH2]N[N+](=O)[O-]; 3.653
acetyl: CC(=O)CC(=O)NCS(C)(=O)=O; [CH2]C(C)=O + CS(=O)(=O)CN[C]=O; 3.664
dimethylamino: CN(C)CC(=O)NCS(C)(=O)=O; [CH2]N(C)C + CS(=O)(=O)CN[C]=O; 3.665
carboxy: CS(=O)(=O)CNC(=O)CC(=O)O; CS(=O)(=O)CN[C]=O + [CH2]C(=O)O; 3.677
amino: CS(=O)(=O)CNC(=O)CN; CS(=O)(=O)CN[C]=O + [CH2]N; 3.678
nitro: CS(=O)(=O)CNC(=O)C[N+](=O)[O-]; CS(=O)(=O)CN[C]=O + [CH2][N+](=O)[O-]; 3.703
methoxycarbonyl: COC(=O)CC(=O)NCS(C)(=O)=O; [CH2]C(=O)OC + CS(=O)(=O)CN[C]=O; 3.737
acetamido: CC(=O)NCC(=O)NCS(C)(=O)=O; [CH2]NC(C)=O + CS(=O)(=O)CN[C]=O; 3.744
chloro: CS(=O)(=O)CNC(=O)CCl; CS(=O)(=O)CN[C]=O + [CH2]Cl; 3.753
hydroxy: CS(=O)(=O)CNC(=O)CO; CS(=O)(=O)CN[C]=O + [CH2]O; 3.777
methoxy: COCC(=O)NCS(C)(=O)=O; [CH2]OC + CS(=O)(=O)CN[C]=O; 3.779
bromo: CS(=O)(=O)CNC(=O)CBr; CS(=O)(=O)CN[C]=O + [CH2]Br; 3.796
carbamoyl: CS(=O)(=O)CNC(=O)CC(N)=O; CS(=O)(=O)CN[C]=O + [CH2]C(N)=O; 3.811
cyclopropyl: CS(=O)(=O)CNC(=O)CC1CC1; CS(=O)(=O)CN[C]=O + [CH2]C1CC1; 3.819
acetoxy: CC(=O)OCC(=O)NCS(C)(=O)=O; [CH2]OC(C)=O + CS(=O)(=O)CN[C]=O; 3.842
trifluoromethyl: CS(=O)(=O)CNC(=O)CC(F)(F)F; CS(=O)(=O)CN[C]=O + [CH2]C(F)(F)F; 3.878
methyl: CCC(=O)NCS(C)(=O)=O; [CH2]C + CS(=O)(=O)CN[C]=O; 3.882
fluoro: CS(=O)(=O)CNC(=O)CF; CS(=O)(=O)CN[C]=O + [CH2]F; 3.908
ethyl: CCCC(=O)NCS(C)(=O)=O; [CH2]CC + CS(=O)(=O)CN[C]=O; 3.918
H: CC(=O)NCS(C)(=O)=O; [CH3] + CS(=O)(=O)CN[C]=O; 3.923
tert-butyl: CC(C)(C)CC(=O)NCS(C)(=O)=O; [CH2]C(C)(C)C + CS(=O)(=O)CN[C]=O; 3.933
isopropyl: CC(C)CC(=O)NCS(C)(=O)=O; [CH2]C(C)C + CS(=O)(=O)CN[C]=O; 3.934
dimethoxyphosphoryl: COP(=O)(CC(=O)NCS(C)(=O)=O)OC; [CH2]P(=O)(OC)OC + CS(=O)(=O)CN[C]=O; 3.993
benzyl: CS(=O)(=O)CNC(=O)CCc1ccccc1; CS(=O)(=O)CN[C]=O + [CH2]Cc1ccccc1; 4.038
aminomethyl: CS(=O)(=O)CNC(=O)CCN; CS(=O)(=O)CN[C]=O + [CH2]CN; 4.063
methylsulfonyl: CS(=O)(=O)CNC(=O)CS(C)(=O)=O; CS(=O)(=O)CN[C]=O + [CH2]S(C)(=O)=O; 4.065
hydroxymethyl: CS(=O)(=O)CNC(=O)CCO; CS(=O)(=O)CN[C]=O + [CH2]CO; 4.079